Computed vibrations (isolated molecules, harmonic)

**C1CC[C@@H]2OCOC[C@@H]2OC1, C8H14O3**

Frequencies (harmonic, cm-1): 89, 131, 172, 261, 275, 299, 330, 395, 410, 444, 467, 512, 601, 647, 731, 822, 827, 866, 886, 920, 942, 987, 1001, 1025, 1046, 1062, 1102, 1113, 1120, 1149, 1179, 1192, 1221, 1237, 1243, 1287, 1294, 1315, 1325, 1350, 1356, 1375, 1382, 1398, 1400, 1407, 1415, 1429, 1443, 1481, 1488, 1498, 1501, 1510, 1519, 2939, 2950, 2978, 2983, 2999, 3023, 3028, 3053, 3075, 3080, 3097, 3102, 3131, 3152
Zero-point energy: 6.042 eV
Entropy at 298.15 K (vibrations below 60 cm^-1 counted as 60): 390.0 J/(mol K)
Rotational constants (GHz): 2.109, 0.908, 0.714

**CCc1ncc(NC(=O)[C@@H]2CCC[C@@H]2C)n1C, C13H21N3O**

Frequencies (harmonic, cm-1): 23, 36, 50, 72, 76, 95, 115, 126, 132, 181, 200, 211, 245, 259, 268, 302, 312, 320, 339, 412, 437, 474, 513, 535, 608, 640, 655, 730, 736, 757, 760, 776, 785, 802, 829, 876, 896, 910, 930, 961, 967, 1002, 1006, 1019, 1068, 1069, 1076, 1092, 1129, 1153, 1171, 1176, 1176, 1192, 1207, 1232, 1246, 1256, 1288, 1295, 1306, 1310, 1324, 1339, 1345, 1355, 1384, 1408, 1413, 1419, 1428, 1449, 1481, 1485, 1488, 1493, 1500, 1502, 1504, 1507, 1510, 1514, 1521, 1527, 1559, 1630, 1753, 3018, 3027, 3040, 3047, 3052, 3057, 3059, 3064, 3071, 3098, 3102, 3105, 3108, 3110, 3122, 3129, 3131, 3141, 3160, 3253, 3641
Zero-point energy: 9.063 eV
Entropy at 298.15 K (vibrations below 60 cm^-1 counted as 60): 565.4 J/(mol K)
Rotational constants (GHz): 1.177, 0.233, 0.211

**N#Cc1cc(C#N)[nH]n1, C5H2N4**

Frequencies (harmonic, cm-1): 105, 117, 200, 210, 445, 475, 505, 515, 577, 592, 667, 679, 705, 844, 1002, 1041, 1154, 1228, 1294, 1408, 1454, 1478, 1590, 2295, 2303, 3291, 3657
Zero-point energy: 1.849 eV
Entropy at 298.15 K (vibrations below 60 cm^-1 counted as 60): 354.5 J/(mol K)
Rotational constants (GHz): 6.793, 0.910, 0.803

**C#CCNC(=O)[C@@H](CC1CC1)C1CC1, C12H17NO**

Frequencies (harmonic, cm-1): 6, 33, 59, 63, 81, 93, 124, 142, 165, 216, 239, 274, 306, 316, 346, 371, 387, 431, 490, 540, 644, 679, 702, 750, 782, 784, 816, 836, 839, 873, 901, 926, 942, 958, 987, 996, 1013, 1046, 1050, 1062, 1074, 1079, 1088, 1107, 1130, 1139, 1143, 1196, 1202, 1205, 1220, 1229, 1230, 1258, 1266, 1291, 1342, 1354, 1396, 1427, 1432, 1474, 1475, 1487, 1511, 1518, 1520, 1536, 1737, 2185, 3009, 3031, 3054, 3079, 3086, 3138, 3138, 3141, 3143, 3147, 3174, 3226, 3228, 3239, 3240, 3463, 3662
Zero-point energy: 7.235 eV
Entropy at 298.15 K (vibrations below 60 cm^-1 counted as 60): 523.9 J/(mol K)
Rotational constants (GHz): 0.737, 0.494, 0.342

**NC[C@@H](C=O)/C=C\O, C5H9NO2**

Frequencies (harmonic, cm-1): 33, 100, 185, 245, 268, 297, 316, 401, 486, 537, 685, 740, 746, 815, 890, 936, 953, 982, 1044, 1055, 1068, 1122, 1162, 1207, 1284, 1318, 1340, 1366, 1412, 1428, 1447, 1505, 1545, 1642, 1702, 1763, 2953, 3013, 3032, 3103, 3124, 3181, 3200, 3509, 3594
Zero-point energy: 3.889 eV
Entropy at 298.15 K (vibrations below 60 cm^-1 counted as 60): 372.6 J/(mol K)
Rotational constants (GHz): 2.754, 1.678, 1.420